Calculated deprotonation enthalpies of CC(C)C1CCC(=O)C(C=O)C1 (gas phase, 298.15 K, from a machine-learned potential, ±2 kJ/mol)

ion formed,atom,deprotonation enthalpy (kJ/mol)
CC(C)C1CCC(=O)[C-](C=O)C1,C,1408.4
CC(C)C1C[CH-]C(=O)C(C=O)C1,C,1490.3